Conformers (calculated, isolated molecules, atoms numbered as in the SMILES, hydrogens last, ±0.4 kJ/mol)

**C=CCC/N=C\CC#N**

conformer: shape | energy above the lowest (kJ/mol)
1: C1-C2-C3-C4 113°; C2-C3-C4-N5 64°; C3-C4-N5-C6 -111°; N5-C6-C7-C8 175° | 0.00
2: C1-C2-C3-C4 105°; C2-C3-C4-N5 -72°; C3-C4-N5-C6 107°; N5-C6-C7-C8 -177° | 0.10
3: C1-C2-C3-C4 103°; C2-C3-C4-N5 -73°; C3-C4-N5-C6 98°; N5-C6-C7-C8 -134° | 0.44
4: C1-C2-C3-C4 117°; C2-C3-C4-N5 174°; C3-C4-N5-C6 91°; N5-C6-C7-C8 -129° | 4.74
5: C1-C2-C3-C4 118°; C2-C3-C4-N5 173°; C3-C4-N5-C6 95°; N5-C6-C7-C8 112° | 5.71

19
C=CCC/N=C\CC#N conformer 1, 0.00 kJ/mol
C -0.5604 2.6141 -0.2544
C -0.5928 1.5634 0.5648
C -1.7161 0.5754 0.6225
C -1.2972 -0.8121 0.1317
N -0.2887 -1.3630 1.0206
C 0.9044 -1.4999 0.6183
C 1.4405 -1.1483 -0.7645
C 2.8866 -1.3357 -0.8334
N 4.0315 -1.4927 -0.8557
H 0.2778 3.2957 -0.2645
H -1.3808 2.8249 -0.9285
H 0.2421 1.3877 1.2345
H -2.0734 0.4780 1.6490
H -2.5460 0.9261 0.0079
H -2.1580 -1.4788 0.1764
H -0.9774 -0.7450 -0.9124
H 1.6277 -1.9046 1.3212
H 1.2076 -0.1110 -1.0080
H 0.9725 -1.7741 -1.5255

19
C=CCC/N=C\CC#N conformer 2, 0.10 kJ/mol
C 1.6351 0.3022 1.7128
C 1.5866 0.7315 0.4524
C 1.8096 -0.1385 -0.7446
C 0.5013 -0.4770 -1.4688
N -0.2584 -1.4174 -0.6659
C -1.2944 -1.0361 -0.0459
C -1.8986 0.3619 -0.0656
C -3.0528 0.4542 0.8233
N -3.9614 0.4986 1.5363
H 1.4468 0.9667 2.5438
H 1.8712 -0.7289 1.9400
H 1.3465 1.7730 0.2586
H 2.2853 -1.0723 -0.4452
H 2.4704 0.3647 -1.4523
H 0.7368 -0.9764 -2.4078
H -0.0403 0.4441 -1.7078
H -1.8143 -1.7714 0.5621
H -1.1551 1.0936 0.2499
H -2.2143 0.6274 -1.0753

19
C=CCC/N=C\CC#N conformer 3, 0.44 kJ/mol
C -1.0498 1.2006 -1.4196
C -0.0800 1.5316 -0.5681
C -0.2605 1.6516 0.9127
C 0.3022 0.4379 1.6648
N -0.5732 -0.7011 1.4587
C -0.3200 -1.5814 0.5846
C 0.8871 -1.6893 -0.3320
C 0.4620 -1.9748 -1.7010
N 0.1024 -2.2055 -2.7750
H -0.8610 1.0905 -2.4775
H -2.0600 1.0293 -1.0718
H 0.9242 1.6926 -0.9497
H 0.2463 2.5446 1.2816
H -1.3192 1.7419 1.1558
H 0.2993 0.6502 2.7326
H 1.3408 0.2603 1.3684
H -1.0448 -2.3841 0.4688
H 1.4833 -0.7822 -0.3373
H 1.5208 -2.5128 0.0042

19
C=CCC/N=C\CC#N conformer 4, 4.74 kJ/mol
C 1.9621 2.3323 -0.4471
C 0.6528 2.2332 -0.6706
C -0.0645 0.9441 -0.9147
C -1.0960 0.6590 0.1765
N -1.8587 -0.5313 -0.1674
C -1.4709 -1.6727 0.2201
C -0.2640 -2.0126 1.0795
C 0.5379 -3.0531 0.4378
N 1.1545 -3.8741 -0.0932
H 2.4332 3.2875 -0.2679
H 2.5978 1.4562 -0.4487
H 0.0447 3.1319 -0.6654
H 0.6534 0.1222 -0.9641
H -0.5877 0.9716 -1.8726
H -1.7995 1.4887 0.2327
H -0.5982 0.5918 1.1477
H -2.0602 -2.5317 -0.0918
H 0.3685 -1.1492 1.2656
H -0.6053 -2.3940 2.0436

**C#CCOC(=O)c1cccc(CC)c1**

1: C2-C3-O4-C5 180°; C3-O4-C5-O6 0°; O4-C5-C7-C8 -1°; C10-C11-C12-C13 -90° | 0.00
2: C2-C3-O4-C5 -179°; C3-O4-C5-O6 0°; O4-C5-C7-C8 180°; C10-C11-C12-C13 91° | 0.12
3: C2-C3-O4-C5 -81°; C3-O4-C5-O6 -3°; O4-C5-C7-C8 177°; C10-C11-C12-C13 87° | 1.61